Calculated enthalpies of isomers of C9H10N2O4 (isolated molecules, 298.15 K, from a machine-learned potential, ±3 kJ/mol):

isomer: enthalpy above the lowest of these (kJ/mol)
CC(=O)OCNc1cccc([N+](=O)[O-])c1: 0
CC(=O)NCOc1cccc([N+](=O)[O-])c1: 22